A relaxed molecule: computed positions (Å); atoms in the order of the SMILES, hydrogens last

**CS(=O)(=O)/C=C/[C@@H]1CO1**

Double bonds: S2=O3, S2=O4, C5=C6

{"atoms": ["C", "S", "O", "O", "C", "C", "C", "C", "O", "H", "H", "H", "H", "H", "H", "H", "H"],
 "positions": [[-1.509, -1.941, -1.602], [-0.236, -1.874, -0.381], [1.013, -2.154, -1.027], [-0.663, -2.66, 0.738], [-0.242, -0.196, 0.118], [0.828, 0.566, -0.093], [0.926, 1.956, 0.392], [0.98, 2.24, 1.833], [-0.211, 2.469, 1.079], [-2.444, -1.61, -1.157], [-1.582, -2.984, -1.899], [-1.227, -1.318, -2.445], [-1.121, 0.151, 0.646], [1.677, 0.153, -0.627], [1.401, 2.662, -0.279], [1.481, 3.134, 2.181], [0.929, 1.407, 2.521]]}